## Computed bond lengths and angles (gas phase, atoms numbered as in the SMILES, hydrogens last)

### C#CC[C@H]1C=CCC[C@@H]1CC(=O)O

{"bond": "C1#C2", "length_angstrom": 1.206}
{"bond": "C2-C3", "length_angstrom": 1.461}
{"bond": "C3-C4", "length_angstrom": 1.541}
{"bond": "C4-C5", "length_angstrom": 1.505}
{"bond": "C5=C6", "length_angstrom": 1.335}
{"bond": "C6-C7", "length_angstrom": 1.499}
{"bond": "C7-C8", "length_angstrom": 1.525}
{"bond": "C8-C9", "length_angstrom": 1.530}
{"bond": "C9-C10", "length_angstrom": 1.537}
{"bond": "C10-C11", "length_angstrom": 1.500}
{"bond": "C11=O12", "length_angstrom": 1.204}
{"bond": "C11-O13", "length_angstrom": 1.351}
{"bond": "C9-C4", "length_angstrom": 1.534}
{"bond": "C1-H14", "length_angstrom": 1.061}
{"bond": "C3-H15", "length_angstrom": 1.091}
{"bond": "C3-H16", "length_angstrom": 1.091}
{"bond": "C4-H17", "length_angstrom": 1.095}
{"bond": "C5-H18", "length_angstrom": 1.084}
{"bond": "C6-H19", "length_angstrom": 1.083}
{"bond": "C7-H20", "length_angstrom": 1.091}
{"bond": "C7-H21", "length_angstrom": 1.094}
{"bond": "C8-H22", "length_angstrom": 1.092}
{"bond": "C8-H23", "length_angstrom": 1.091}
{"bond": "C9-H24", "length_angstrom": 1.091}
{"bond": "C10-H25", "length_angstrom": 1.090}
{"bond": "C10-H26", "length_angstrom": 1.088}
{"bond": "O13-H27", "length_angstrom": 0.965}

{"angle": "C1-C2-C3", "value_degrees": 178.5}
{"angle": "C2-C3-C4", "value_degrees": 112.8}
{"angle": "C3-C4-C5", "value_degrees": 109.6}
{"angle": "C3-C4-C9", "value_degrees": 112.4}
{"angle": "C5-C4-C9", "value_degrees": 111.6}
{"angle": "C4-C5-C6", "value_degrees": 123.9}
{"angle": "C5-C6-C7", "value_degrees": 123.4}
{"angle": "C6-C7-C8", "value_degrees": 111.6}
{"angle": "C7-C8-C9", "value_degrees": 111.6}
{"angle": "C8-C9-C10", "value_degrees": 111.9}
{"angle": "C8-C9-C4", "value_degrees": 110.2}
{"angle": "C10-C9-C4", "value_degrees": 109.2}
{"angle": "C9-C10-C11", "value_degrees": 111.7}
{"angle": "C10-C11-O12", "value_degrees": 126.0}

### C#CC[C@H]1C=CCC[C@H]1CCl

{"bond": "C1#C2", "length_angstrom": 1.205}
{"bond": "C2-C3", "length_angstrom": 1.461}
{"bond": "C3-C4", "length_angstrom": 1.538}
{"bond": "C4-C5", "length_angstrom": 1.507}
{"bond": "C5=C6", "length_angstrom": 1.335}
{"bond": "C6-C7", "length_angstrom": 1.500}
{"bond": "C7-C8", "length_angstrom": 1.525}
{"bond": "C8-C9", "length_angstrom": 1.528}
{"bond": "C9-C10", "length_angstrom": 1.521}
{"bond": "C10-Cl11", "length_angstrom": 1.791}
{"bond": "C9-C4", "length_angstrom": 1.538}
{"bond": "C1-H12", "length_angstrom": 1.062}
{"bond": "C3-H13", "length_angstrom": 1.091}
{"bond": "C3-H14", "length_angstrom": 1.092}
{"bond": "C4-H15", "length_angstrom": 1.095}
{"bond": "C5-H16", "length_angstrom": 1.085}
{"bond": "C6-H17", "length_angstrom": 1.083}
{"bond": "C7-H18", "length_angstrom": 1.095}
{"bond": "C7-H19", "length_angstrom": 1.091}
{"bond": "C8-H20", "length_angstrom": 1.088}
{"bond": "C8-H21", "length_angstrom": 1.092}
{"bond": "C9-H22", "length_angstrom": 1.091}
{"bond": "C10-H23", "length_angstrom": 1.085}
{"bond": "C10-H24", "length_angstrom": 1.087}

{"angle": "C1-C2-C3", "value_degrees": 177.9}
{"angle": "C2-C3-C4", "value_degrees": 112.7}
{"angle": "C3-C4-C5", "value_degrees": 109.6}
{"angle": "C3-C4-C9", "value_degrees": 114.2}
{"angle": "C5-C4-C9", "value_degrees": 111.3}
{"angle": "C4-C5-C6", "value_degrees": 123.8}
{"angle": "C5-C6-C7", "value_degrees": 123.0}
{"angle": "C6-C7-C8", "value_degrees": 111.5}
{"angle": "C7-C8-C9", "value_degrees": 111.6}
{"angle": "C8-C9-C10", "value_degrees": 112.7}
{"angle": "C8-C9-C4", "value_degrees": 108.2}
{"angle": "C10-C9-C4", "value_degrees": 110.8}
{"angle": "C9-C10-Cl11", "value_degrees": 111.8}

### C#CC[C@H]1C=CCC[C@@H]1CCl

{"bond": "C1#C2", "length_angstrom": 1.206}
{"bond": "C2-C3", "length_angstrom": 1.462}
{"bond": "C3-C4", "length_angstrom": 1.538}
{"bond": "C4-C5", "length_angstrom": 1.505}
{"bond": "C5=C6", "length_angstrom": 1.334}
{"bond": "C6-C7", "length_angstrom": 1.500}
{"bond": "C7-C8", "length_angstrom": 1.524}
{"bond": "C8-C9", "length_angstrom": 1.525}
{"bond": "C9-C10", "length_angstrom": 1.517}
{"bond": "C10-Cl11", "length_angstrom": 1.795}
{"bond": "C9-C4", "length_angstrom": 1.529}
{"bond": "C1-H12", "length_angstrom": 1.061}
{"bond": "C3-H13", "length_angstrom": 1.091}
{"bond": "C3-H14", "length_angstrom": 1.092}
{"bond": "C4-H15", "length_angstrom": 1.095}
{"bond": "C5-H16", "length_angstrom": 1.084}
{"bond": "C6-H17", "length_angstrom": 1.083}
{"bond": "C7-H18", "length_angstrom": 1.091}
{"bond": "C7-H19", "length_angstrom": 1.095}
{"bond": "C8-H20", "length_angstrom": 1.092}
{"bond": "C8-H21", "length_angstrom": 1.092}
{"bond": "C9-H22", "length_angstrom": 1.097}
{"bond": "C10-H23", "length_angstrom": 1.087}
{"bond": "C10-H24", "length_angstrom": 1.086}

{"angle": "C1-C2-C3", "value_degrees": 178.7}
{"angle": "C2-C3-C4", "value_degrees": 113.3}
{"angle": "C3-C4-C5", "value_degrees": 110.7}
{"angle": "C3-C4-C9", "value_degrees": 113.0}
{"angle": "C5-C4-C9", "value_degrees": 110.4}
{"angle": "C4-C5-C6", "value_degrees": 124.0}
{"angle": "C5-C6-C7", "value_degrees": 123.2}
{"angle": "C6-C7-C8", "value_degrees": 111.6}
{"angle": "C7-C8-C9", "value_degrees": 110.6}
{"angle": "C8-C9-C10", "value_degrees": 112.5}
{"angle": "C8-C9-C4", "value_degrees": 109.7}
{"angle": "C10-C9-C4", "value_degrees": 113.6}
{"angle": "C9-C10-Cl11", "value_degrees": 112.8}

### C#CC[C@H]1C=CCC[C@H]1N(C)C

{"bond": "C1#C2", "length_angstrom": 1.206}
{"bond": "C2-C3", "length_angstrom": 1.461}
{"bond": "C3-C4", "length_angstrom": 1.542}
{"bond": "C4-C5", "length_angstrom": 1.504}
{"bond": "C5=C6", "length_angstrom": 1.333}
{"bond": "C6-C7", "length_angstrom": 1.498}
{"bond": "C7-C8", "length_angstrom": 1.525}
{"bond": "C8-C9", "length_angstrom": 1.526}
{"bond": "C9-N10", "length_angstrom": 1.466}
{"bond": "N10-C11", "length_angstrom": 1.455}
{"bond": "N10-C12", "length_angstrom": 1.456}
{"bond": "C9-C4", "length_angstrom": 1.539}
{"bond": "C1-H13", "length_angstrom": 1.061}
{"bond": "C3-H14", "length_angstrom": 1.089}
{"bond": "C3-H15", "length_angstrom": 1.091}
{"bond": "C4-H16", "length_angstrom": 1.092}
{"bond": "C5-H17", "length_angstrom": 1.083}
{"bond": "C6-H18", "length_angstrom": 1.083}
{"bond": "C7-H19", "length_angstrom": 1.095}
{"bond": "C7-H20", "length_angstrom": 1.092}
{"bond": "C8-H21", "length_angstrom": 1.092}
{"bond": "C8-H22", "length_angstrom": 1.087}
{"bond": "C9-H23", "length_angstrom": 1.107}
{"bond": "C11-H24", "length_angstrom": 1.088}
{"bond": "C11-H25", "length_angstrom": 1.102}
{"bond": "C11-H26", "length_angstrom": 1.085}
{"bond": "C12-H27", "length_angstrom": 1.102}
{"bond": "C12-H28", "length_angstrom": 1.088}
{"bond": "C12-H29", "length_angstrom": 1.087}

{"angle": "C1-C2-C3", "value_degrees": 178.4}
{"angle": "C2-C3-C4", "value_degrees": 111.8}
{"angle": "C3-C4-C5", "value_degrees": 110.6}
{"angle": "C3-C4-C9", "value_degrees": 112.3}
{"angle": "C5-C4-C9", "value_degrees": 111.2}
{"angle": "C4-C5-C6", "value_degrees": 123.9}
{"angle": "C5-C6-C7", "value_degrees": 122.9}
{"angle": "C6-C7-C8", "value_degrees": 112.1}
{"angle": "C7-C8-C9", "value_degrees": 110.4}
{"angle": "C8-C9-N10", "value_degrees": 112.9}
{"angle": "C8-C9-C4", "value_degrees": 109.5}
{"angle": "N10-C9-C4", "value_degrees": 111.3}
{"angle": "C9-N10-C11", "value_degrees": 112.2}
{"angle": "C9-N10-C12", "value_degrees": 110.7}

### C#CC[C@H]1C=CCC[C@@H]1NC(C)=O

{"bond": "C1#C2", "length_angstrom": 1.206}
{"bond": "C2-C3", "length_angstrom": 1.461}
{"bond": "C3-C4", "length_angstrom": 1.537}
{"bond": "C4-C5", "length_angstrom": 1.504}
{"bond": "C5=C6", "length_angstrom": 1.334}
{"bond": "C6-C7", "length_angstrom": 1.500}
{"bond": "C7-C8", "length_angstrom": 1.524}
{"bond": "C8-C9", "length_angstrom": 1.522}
{"bond": "C9-N10", "length_angstrom": 1.451}
{"bond": "N10-C11", "length_angstrom": 1.360}
{"bond": "C11-C12", "length_angstrom": 1.510}
{"bond": "C11=O13", "length_angstrom": 1.219}
{"bond": "C9-C4", "length_angstrom": 1.530}
{"bond": "C1-H14", "length_angstrom": 1.061}
{"bond": "C3-H15", "length_angstrom": 1.092}
{"bond": "C3-H16", "length_angstrom": 1.090}
{"bond": "C4-H17", "length_angstrom": 1.097}
{"bond": "C5-H18", "length_angstrom": 1.083}
{"bond": "C6-H19", "length_angstrom": 1.083}
{"bond": "C7-H20", "length_angstrom": 1.091}
{"bond": "C7-H21", "length_angstrom": 1.094}
{"bond": "C8-H22", "length_angstrom": 1.095}
{"bond": "C8-H23", "length_angstrom": 1.090}
{"bond": "C9-H24", "length_angstrom": 1.092}
{"bond": "N10-H25", "length_angstrom": 1.005}
{"bond": "C12-H26", "length_angstrom": 1.089}
{"bond": "C12-H27", "length_angstrom": 1.086}
{"bond": "C12-H28", "length_angstrom": 1.088}

{"angle": "C1-C2-C3", "value_degrees": 178.3}
{"angle": "C2-C3-C4", "value_degrees": 112.3}
{"angle": "C3-C4-C5", "value_degrees": 110.8}
{"angle": "C3-C4-C9", "value_degrees": 110.6}
{"angle": "C5-C4-C9", "value_degrees": 110.9}
{"angle": "C4-C5-C6", "value_degrees": 123.9}
{"angle": "C5-C6-C7", "value_degrees": 123.3}
{"angle": "C6-C7-C8", "value_degrees": 111.5}
{"angle": "C7-C8-C9", "value_degrees": 110.7}
{"angle": "C8-C9-N10", "value_degrees": 110.5}
{"angle": "C8-C9-C4", "value_degrees": 110.6}
{"angle": "N10-C9-C4", "value_degrees": 111.5}
{"angle": "C9-N10-C11", "value_degrees": 123.1}
{"angle": "N10-C11-C12", "value_degrees": 115.4}

### C#CC[C@H]1C=CCC[C@H]1Oc1ccccc1

{"bond": "C1#C2", "length_angstrom": 1.206}
{"bond": "C2-C3", "length_angstrom": 1.461}
{"bond": "C3-C4", "length_angstrom": 1.535}
{"bond": "C4-C5", "length_angstrom": 1.505}
{"bond": "C5=C6", "length_angstrom": 1.334}
{"bond": "C6-C7", "length_angstrom": 1.499}
{"bond": "C7-C8", "length_angstrom": 1.525}
{"bond": "C8-C9", "length_angstrom": 1.522}
{"bond": "C9-O10", "length_angstrom": 1.428}
{"bond": "O10-C11", "length_angstrom": 1.361}
{"bond": "C11:C12", "length_angstrom": 1.396}
{"bond": "C12:C13", "length_angstrom": 1.385}
{"bond": "C13:C14", "length_angstrom": 1.393}
{"bond": "C14:C15", "length_angstrom": 1.387}
{"bond": "C15:C16", "length_angstrom": 1.394}
{"bond": "C9-C4", "length_angstrom": 1.525}
{"bond": "C16:C11", "length_angstrom": 1.393}
{"bond": "C1-H17", "length_angstrom": 1.061}
{"bond": "C3-H18", "length_angstrom": 1.090}
{"bond": "C3-H19", "length_angstrom": 1.091}
{"bond": "C4-H20", "length_angstrom": 1.095}
{"bond": "C5-H21", "length_angstrom": 1.084}
{"bond": "C6-H22", "length_angstrom": 1.083}
{"bond": "C7-H23", "length_angstrom": 1.093}
{"bond": "C7-H24", "length_angstrom": 1.091}
{"bond": "C8-H25", "length_angstrom": 1.090}
{"bond": "C8-H26", "length_angstrom": 1.093}
{"bond": "C9-H27", "length_angstrom": 1.092}
{"bond": "C12-H28", "length_angstrom": 1.081}
{"bond": "C13-H29", "length_angstrom": 1.081}
{"bond": "C14-H30", "length_angstrom": 1.080}
{"bond": "C15-H31", "length_angstrom": 1.081}
{"bond": "C16-H32", "length_angstrom": 1.079}

{"angle": "C1-C2-C3", "value_degrees": 178.0}
{"angle": "C2-C3-C4", "value_degrees": 112.3}
{"angle": "C3-C4-C5", "value_degrees": 110.6}
{"angle": "C3-C4-C9", "value_degrees": 112.0}
{"angle": "C5-C4-C9", "value_degrees": 111.4}
{"angle": "C4-C5-C6", "value_degrees": 123.6}
{"angle": "C5-C6-C7", "value_degrees": 123.1}
{"angle": "C6-C7-C8", "value_degrees": 111.7}
{"angle": "C7-C8-C9", "value_degrees": 110.6}
{"angle": "C8-C9-O10", "value_degrees": 110.6}
{"angle": "C8-C9-C4", "value_degrees": 110.2}
{"angle": "O10-C9-C4", "value_degrees": 106.5}
{"angle": "C9-O10-C11", "value_degrees": 119.0}
{"angle": "O10-C11-C12", "value_degrees": 115.2}